# Computed conformers (isolated molecules, atoms numbered as in the SMILES, hydrogens last, machine-learned potential, ±0.4 kJ/mol)

## Oc1ccnnn1

conformer,shape,energy above the lowest (kJ/mol)
1,H8-O1-C2-C3 -180°,0.00
2,H8-O1-C2-C3 -1°,23.89

## Oc1cnc(/C=N/c2ccnnc2)cn1

conformer,shape,energy above the lowest (kJ/mol)
1,H16-O1-C2-C3 -180°; N4-C5-C6-N7 178°; C6-N7-C8-C9 95°,0.00
2,H16-O1-C2-C3 -180°; N4-C5-C6-N7 3°; C6-N7-C8-C9 -135°,9.89
3,H16-O1-C2-C3 1°; N4-C5-C6-N7 179°; C6-N7-C8-C9 136°,14.53

## Oc1cnc(CO[C@H]2CC[C@H](O)N2)cn1

conformer,shape,energy above the lowest (kJ/mol)
1,H16-O1-C2-C3 180°; N4-C5-C6-O7 -94°; C5-C6-O7-C8 96°; C6-O7-C8-C9 -178°; C10-C11-O12-H26 -84°; hydrogen bond N13-H···N4 2.19 Å,0.00
2,H16-O1-C2-C3 179°; N4-C5-C6-O7 -108°; C5-C6-O7-C8 90°; C6-O7-C8-C9 -171°; C10-C11-O12-H26 -80°; hydrogen bond N13-H···N4 2.26 Å,0.35
3,H16-O1-C2-C3 180°; N4-C5-C6-O7 178°; C5-C6-O7-C8 -178°; C6-O7-C8-C9 -178°; C10-C11-O12-H26 80°,2.11
4,H16-O1-C2-C3 -180°; N4-C5-C6-O7 178°; C5-C6-O7-C8 176°; C6-O7-C8-C9 82°; C10-C11-O12-H26 -90°,2.18
5,H16-O1-C2-C3 -180°; N4-C5-C6-O7 -177°; C5-C6-O7-C8 -178°; C6-O7-C8-C9 176°; C10-C11-O12-H26 -80°,2.36